**Computed conformers (gas phase, atoms numbered as in the SMILES, hydrogens last, ±0.1 kcal/mol)**

**C#C[C@@H]1C[C@H](NC)CN1[C@@H](N)C#N**

conformer: shape, ΔE (kcal/mol)
1: C4-C5-N6-C7 68°; C8-N9-C10-N11 -69°; N9-C10-N11-H26 -53°, 0.00
2: C4-C5-N6-C7 174°; C8-N9-C10-N11 -66°; N9-C10-N11-H26 -65°, 0.26
3: C4-C5-N6-C7 174°; C8-N9-C10-N11 -64°; N9-C10-N11-H26 -160°, 1.52
4: C4-C5-N6-C7 -57°; C8-N9-C10-N11 -67°; N9-C10-N11-H26 66°, 1.59
5: C4-C5-N6-C7 174°; C8-N9-C10-N11 64°; N9-C10-N11-H26 -72°, 2.51

**C#C[C@@H]1C[C@@](NN)(B(O/C=N/O)OB(O)O)[C@@H](O)[C@@]1(O)F**

1: C4-C5-N6-N7 -176°; C5-N6-N7-H27 94°; C4-C5-B8-O9 11°; C5-B8-O9-C10 179°; B8-O9-C10-N11 -176°; hydrogen bond O15-H···O18 1.93 Å, 0.00
2: C4-C5-N6-N7 70°; C5-N6-N7-H27 -84°; C4-C5-B8-O9 -170°; C5-B8-O9-C10 -7°; B8-O9-C10-N11 -177°, 1.30
3: C4-C5-N6-N7 89°; C5-N6-N7-H27 90°; C4-C5-B8-O9 172°; C5-B8-O9-C10 161°; B8-O9-C10-N11 -76°, 2.99
4: C4-C5-N6-N7 -162°; C5-N6-N7-H27 -100°; C4-C5-B8-O9 -146°; C5-B8-O9-C10 172°; B8-O9-C10-N11 -54°, 14.52

**C#C[C@@H]1C[C@@](NN)(B(O/C=N\O)OB(O)O)[C@@H](O)[C@@]1(O)F**

1: C4-C5-N6-N7 73°; C5-N6-N7-H27 -144°; C4-C5-B8-O9 22°; C5-B8-O9-C10 179°; B8-O9-C10-N11 -166°; hydrogen bond O15-H···O18 1.85 Å, 0.00
2: C4-C5-N6-N7 69°; C5-N6-N7-H27 -83°; C4-C5-B8-O9 -170°; C5-B8-O9-C10 -7°; B8-O9-C10-N11 -170°, 0.25
3: C4-C5-N6-N7 63°; C5-N6-N7-H27 -33°; C4-C5-B8-O9 -169°; C5-B8-O9-C10 -14°; B8-O9-C10-N11 -153°, 7.01
4: C4-C5-N6-N7 168°; C5-N6-N7-H27 -93°; C4-C5-B8-O9 -70°; C5-B8-O9-C10 159°; B8-O9-C10-N11 -55°, 13.47
5: C4-C5-N6-N7 -171°; C5-N6-N7-H27 -87°; C4-C5-B8-O9 52°; C5-B8-O9-C10 155°; B8-O9-C10-N11 -26°, 16.07

**C#C[C@@H]1C[C@@](NN)(B(O/C=N\O)OB(O)O)[C@@H](O)[C@]1(O)F**

1: C4-C5-N6-N7 -170°; C5-N6-N7-H27 23°; C4-C5-B8-O9 77°; C5-B8-O9-C10 -177°; B8-O9-C10-N11 -177°; hydrogen bond O20-H···O12 2.26 Å, 0.00
2: C4-C5-N6-N7 -53°; C5-N6-N7-H27 -89°; C4-C5-B8-O9 19°; C5-B8-O9-C10 175°; B8-O9-C10-N11 177°; hydrogen bond O18-H···O20 2.17 Å, 5.79
3: C4-C5-N6-N7 178°; C5-N6-N7-H27 -31°; C4-C5-B8-O9 97°; C5-B8-O9-C10 164°; B8-O9-C10-N11 -57°, 9.04
4: C4-C5-N6-N7 -54°; C5-N6-N7-H27 -154°; C4-C5-B8-O9 -165°; C5-B8-O9-C10 -14°; B8-O9-C10-N11 -164°, 14.83

**C#C[C@@H]1C[C@](NN)(B(O/C=N/O)OB(O)O)[C@H](O)[C@@]1(O)F**

1: C4-C5-N6-N7 -173°; C5-N6-N7-H27 98°; C4-C5-B8-O9 45°; C5-B8-O9-C10 177°; B8-O9-C10-N11 -171°; hydrogen bond O18-H···O20 1.99 Å, 0.00
2: C4-C5-N6-N7 172°; C5-N6-N7-H27 -100°; C4-C5-B8-O9 32°; C5-B8-O9-C10 175°; B8-O9-C10-N11 173°, 5.59
3: C4-C5-N6-N7 43°; C5-N6-N7-H27 -94°; C4-C5-B8-O9 115°; C5-B8-O9-C10 -177°; B8-O9-C10-N11 172°; hydrogen bond O15-H···O20 1.89 Å, 5.74
4: C4-C5-N6-N7 -68°; C5-N6-N7-H27 32°; C4-C5-B8-O9 178°; C5-B8-O9-C10 -168°; B8-O9-C10-N11 46°; hydrogen bond O18-H···O20 2.09 Å, 7.56
5: C4-C5-N6-N7 178°; C5-N6-N7-H27 -150°; C4-C5-B8-O9 98°; C5-B8-O9-C10 -12°; B8-O9-C10-N11 118°; hydrogen bond N7-H···N11 2.27 Å, 9.05

**C#C[C@@H]1C[C@@H](NN)[C@H]1C#CCCO**

1: C4-C5-N6-N7 175°; C5-N6-N7-H20 -27°; C10-C11-C12-O13 62°; C11-C12-O13-H27 -87°, 0.00
2: C4-C5-N6-N7 -73°; C5-N6-N7-H20 -84°; C10-C11-C12-O13 57°; C11-C12-O13-H27 -57°, 3.27
3: C4-C5-N6-N7 -85°; C5-N6-N7-H20 -32°; C10-C11-C12-O13 -61°; C11-C12-O13-H27 55°, 3.79
4: C4-C5-N6-N7 180°; C5-N6-N7-H20 152°; C10-C11-C12-O13 63°; C11-C12-O13-H27 -173°, 4.30
5: C4-C5-N6-N7 -80°; C5-N6-N7-H20 -85°; C10-C11-C12-O13 -60°; C11-C12-O13-H27 51°, 4.30